# Computed conformers (gas phase, atoms numbered as in the SMILES, hydrogens last, ±0.4 kJ/mol)

## NC(=O)[C@@H]1CN(C(=O)O)CCO1

conformer: shape | ΔE (kJ/mol)
1: H13-N1-C2-O3 178°; N1-C2-C4-C5 128°; C5-N6-C7-O8 -172°; N6-C7-O9-H18 178° | 0.00
2: H13-N1-C2-O3 1°; N1-C2-C4-C5 126°; C5-N6-C7-O8 8°; N6-C7-O9-H18 -178° | 2.59
3: H13-N1-C2-O3 -3°; N1-C2-C4-C5 120°; C5-N6-C7-O8 -178°; N6-C7-O9-H18 179° | 19.46

## NC(=O)[C@@H]1CN(C2CC2)CCO1

1: H13-N1-C2-O3 -1°; N1-C2-C4-C5 123°; C5-N6-C7-C8 152°; C2 on C4 equatorial; C7 on N6 equatorial | 0.00
2: H13-N1-C2-O3 1°; N1-C2-C4-C5 128°; C5-N6-C7-C8 22°; C2 on C4 equatorial; C7 on N6 equatorial | 16.94
3: H13-N1-C2-O3 -1°; N1-C2-C4-C5 124°; C5-N6-C7-C8 -74°; C2 on C4 equatorial; C7 on N6 equatorial | 17.56
4: H13-N1-C2-O3 -2°; N1-C2-C4-C5 33°; C5-N6-C7-C8 -154°; C2 on C4 axial; C7 on N6 equatorial; hydrogen bond N1-H···N6 2.08 Å | 18.12

## NC(=O)[C@@H]1CN(CO)CCO1

1: H12-N1-C2-O3 1°; N1-C2-C4-C5 128°; C5-N6-C7-O8 -66°; N6-C7-O8-H19 79°; C2 on C4 equatorial; C7 on N6 equatorial | 0.00
2: H12-N1-C2-O3 179°; N1-C2-C4-C5 126°; C5-N6-C7-O8 167°; N6-C7-O8-H19 -56°; C2 on C4 equatorial; C7 on N6 equatorial | 0.37
3: H12-N1-C2-O3 180°; N1-C2-C4-C5 123°; C5-N6-C7-O8 -62°; N6-C7-O8-H19 -80°; C2 on C4 equatorial; C7 on N6 equatorial | 2.44
4: H12-N1-C2-O3 -1°; N1-C2-C4-C5 123°; C5-N6-C7-O8 69°; N6-C7-O8-H19 54°; C2 on C4 equatorial; C7 on N6 equatorial | 2.72

## NC(=O)[C@@H]1CN(Cl)CCO1

1: H11-N1-C2-O3 179°; N1-C2-C4-C5 126°; C2 on C4 equatorial; Cl7 on N6 equatorial | 0.00
2: H11-N1-C2-O3 0°; N1-C2-C4-C5 125°; C2 on C4 equatorial; Cl7 on N6 axial | 5.92
3: H11-N1-C2-O3 -172°; N1-C2-C4-C5 147°; C2 on C4 axial; Cl7 on N6 equatorial | 9.38
4: H11-N1-C2-O3 -1°; N1-C2-C4-C5 28°; C2 on C4 axial; Cl7 on N6 equatorial | 19.35

## NC(=O)[C@@H]1CNCCO1

1: H10-N1-C2-O3 1°; N1-C2-C4-C5 126°; C2 on C4 equatorial | 0.00
2: H10-N1-C2-O3 -177°; N1-C2-C4-C5 118°; C2 on C4 equatorial | 3.13
3: H10-N1-C2-O3 -5°; N1-C2-C4-C5 118° | 30.48

## NC(=O)N1CCO[C@@H](C(F)(F)F)C1

1: H14-N1-C2-O3 -13°; N1-C2-N4-C5 172°; O7-C8-C9-F10 63° | 0.00
2: H14-N1-C2-O3 13°; N1-C2-N4-C5 -31°; O7-C8-C9-F10 62° | 0.46
3: H14-N1-C2-O3 149°; N1-C2-N4-C5 -170°; O7-C8-C9-F10 -59° | 0.98
4: H14-N1-C2-O3 -147°; N1-C2-N4-C5 28°; O7-C8-C9-F10 62° | 1.91
5: H14-N1-C2-O3 -15°; N1-C2-N4-C5 7°; O7-C8-C9-F10 60° | 12.39